Tautomeric equilibria (calculated, isolated molecules, 298.15 K, from a machine-learned potential, ±2 kJ/mol)

tautomer A,tautomer B,ΔH (A to B) (kJ/mol),ΔG (A to B) (kJ/mol)
CCN=C(O)CC#N,CCNC(=O)CC#N,-69.4,-70.5
CCNC(O)=CC#N,CCNC(=O)CC#N,-62.1,-62.6
CCC1=CNC(=C(C)C)C=C1,CCc1ccc(C(C)C)nc1,-97.1,-93.3
C#CC1=CSC(=C)N1,C#Cc1csc(C)n1,-91.8,-92.6
N=C(O)C1C=CC=C2C=C(O)N=C21,NC(=O)c1cccc2cc(O)[nH]c12,-194.8,-194.5
N=C(O)C1=C2NC(=O)C=C2C=CC1,NC(=O)c1cccc2cc(O)[nH]c12,-90.6,-91.4
NC(=O)C1C=CC=C2CC(=O)N=C21,NC(=O)c1cccc2cc(O)[nH]c12,-98.9,-97.7
N=C(O)c1cccc2cc(O)[nH]c12,NC(=O)c1cccc2cc(O)[nH]c12,-56.1,-57.8
CP(C)C1(C=O)CN(B(O)O)CC1=CO,CP(C)C1(C=O)CN(B(O)O)CC1C=O,-32.5,-32.3
N=C(O)c1cnccc1C(F)(F)F,NC(=O)c1cnccc1C(F)(F)F,-50.0,-51.1
OC(=NC(O)Cl)c1ccccc1,O=C(NC(O)Cl)c1ccccc1,-43.9,-43.0